## Bonds broken and formed (computed, gas phase, 298.15 K, bond dissociation enthalpies in kcal/mol, ±0.6 kcal/mol)

C=CN1C(CC)SC(N)(B(O)O)C1C + N (ammonia) → CN (methylamine) + C=CN1C(C)SC(N)(B(O)O)C1C: ΔH 14.1 kcal/mol
  broken: C-C in C=CN1C(CC)SC(N)(B(O)O)C1C 89.2, N-H in N (ammonia) 107.2
  formed: C-N in CN (methylamine) 84.2, C-H in C=CN1C(C)SC(N)(B(O)O)C1C 98.1